# Bond lengths and angles (computed, gas phase, atoms numbered as in the SMILES, hydrogens last)

## CCO[C@@]1(C)CC[C@@H]2CSCC[C@@H]2C1

bond     length (Å)
C1-C2    1.510
C2-O3    1.414
O3-C4    1.435
C4-C5    1.527
C4-C6    1.526
C6-C7    1.524
C7-C8    1.525
C8-C9    1.526
C9-S10   1.806
S10-C11  1.805
C11-C12  1.521
C12-C13  1.531
C13-C14  1.534
C14-C4   1.537
C13-C8   1.535

angle      value (degrees)
C1-C2-O3   107.4
C2-O3-C4   116.8
O3-C4-C5   109.6
O3-C4-C6   103.4
O3-C4-C14  109.0
C5-C4-C6   110.4
C5-C4-C14  114.0
C6-C4-C14  109.9
C4-C6-C7   113.2
C6-C7-C8   110.6
C7-C8-C9   113.2
C7-C8-C13  111.3
C9-C8-C13  112.4
C8-C9-S10  114.2

## CCO[C@@]1(C)CC[C@H]2CSCC[C@@H]2C1

bond     length (Å)
C1-C2    1.511
C2-O3    1.414
O3-C4    1.433
C4-C5    1.522
C4-C6    1.529
C6-C7    1.522
C7-C8    1.528
C8-C9    1.523
C9-S10   1.805
S10-C11  1.806
C11-C12  1.520
C12-C13  1.526
C13-C14  1.526
C14-C4   1.525
C13-C8   1.531

angle      value (degrees)
C1-C2-O3   107.3
C2-O3-C4   117.1
O3-C4-C5   110.9
O3-C4-C6   111.4
O3-C4-C14  104.0
C5-C4-C6   111.1
C5-C4-C14  110.2
C6-C4-C14  109.1
C4-C6-C7   111.7
C6-C7-C8   111.5
C7-C8-C9   110.1
C7-C8-C13  110.3
C9-C8-C13  111.8
C8-C9-S10  113.5